## Enthalpies of isomers (computed, gas phase, 298.15 K)

### C10H19N (±0.2 kcal/mol)

isomer,enthalpy above the lowest of these (kcal/mol)
C[C@@H]1CCC[C@H]2CNC[C@H]2C1,2.1
C[C@@H]1CCC[C@@H]2CNC[C@H]2C1,1.4
C[C@@H]1CCC[C@H]2CNC[C@@H]2C1,1.2
C[C@@H]1CCC[C@@H]2CNC[C@@H]2C1,0.0

### C10H17F2N (±0.2 kcal/mol)

isomer,enthalpy above the lowest of these (kcal/mol)
FC(F)[C@@H]1CN[C@@H](CCC2CC2)C1,1.1
FC(F)[C@@H]1CN[C@H](CCC2CC2)C1,0.0

### C10H11ClO3 (±0.6 kcal/mol)

isomer,enthalpy above the lowest of these (kcal/mol)
CC(=O)O[C@@H](Cl)COc1ccccc1,16.9
CC(=O)O[C@@H](CCl)Oc1ccccc1,12.4
COc1ccc([C@@H](Cl)CC(=O)O)cc1,9.3
CC(=O)O[C@@H](O)Cc1ccc(Cl)cc1,0.0

### C4H10BNO3 (±0.4 kcal/mol)

isomer,enthalpy above the lowest of these (kcal/mol)
CC[C@@H](CB(O)O)N=O,64.7
C/N=C(\COC)B(O)O,45.1
C/N=C(\CCO)B(O)O,33.8
C/N=C(/CB(O)O)OC,26.8
NC[C@@H](CC=O)B(O)O,22.1
NC[C@@H](C=O)CB(O)O,22.1
CCN(C=O)CB(O)O,11.2
CC(=O)NCCB(O)O,0.0

### C6H10O3S (±0.2 kcal/mol)

isomer,enthalpy above the lowest of these (kcal/mol)
CS[C@@H]1C[C@H](CO)C(=O)O1,0.6
CS[C@@H]1C[C@@H](CO)C(=O)O1,0.0

### C5H9FN2 (±0.4 kcal/mol)

isomer,enthalpy above the lowest of these (kcal/mol)
C[C@@H](C=[N+]=[N-])CCF,35.1
C=C[C@@H](F)N/C=C\N,21.5
NC/C=C/C=N/CF,20.5
N#C[C@@H](CF)CCN,3.8
N#CC[C@@H](CN)CF,2.6
N#C[C@@H](CN)CCF,2.4
N#CC[C@@H](N)CCF,0.3
C[C@@](N)(C#N)CCF,0.0

### C5H9NO3 (±0.19 kcal/mol)

isomer,enthalpy above the lowest of these (kcal/mol)
COC(=O)/C=C/[C@@H](N)O,0.7
COC(=O)/C=C\[C@@H](N)O,0.0

### C10H17F3N3OP (±0.8 kcal/mol)

isomer,enthalpy above the lowest of these (kcal/mol)
CCn1nc(OC(F)(F)F)c(C(C)(C)P(C)C)n1,6.1
CP(C)c1c(N)c(OC(F)(F)F)nn1C(C)(C)C,0.0